## Reaction thermochemistry (computed, isolated molecules, 298.15 K, machine-learned potential, ±0.03 eV)

reaction	heat of reaction (eV)
C#CC1CC(C)CO1 + C = C#C + CC1COC(C)C1	0.142
CC#CC=CC=CCC#N + [H][H] = CC#CCCC=CCC#N	-0.933
NS(=O)(=O)C(C=Cc1nccnn1)C1CCN1 + O = NS(=O)(=O)C(CC(O)c1nccnn1)C1CCN1	-0.355
COCNS(=O)(=O)Cc1ccccc1 + O[N+](=O)[O-] = COCNS(=O)(=O)Cc1cccc([N+](=O)[O-])c1 + O	-1.326
COC1CCN(N)C1 + ClCl = COC1CC(Cl)N(N)C1 + Cl	-1.598
O=c1cc(F)cc[nH]1 + O[N+](=O)[O-] = O=c1[nH]ccc(F)c1[N+](=O)[O-] + O	-0.796
O=C(C=CCC(F)(F)F)CC(F)(F)F + O = O=C(CC(F)(F)F)C(O)CCC(F)(F)F	-0.477
NCC=Cc1cccc(Br)c1 + O[N+](=O)[O-] = NCC=Cc1ccc([N+](=O)[O-])c(Br)c1 + O	-1.031